Bond strengths, calculated (gas phase, 298.15 K, ±1.9 kJ/mol)

**CCC1CCC1C=O**

bond	radicals formed	bond dissociation enthalpy (kJ/mol)
C-H	[CH2]CC1CCC1C=O + hydrogen atom, [H]	426
C-H	CCC1[CH]CC1C=O + hydrogen atom, [H]	422
C-H	CCC1C[CH]C1C=O + hydrogen atom, [H]	421
C-H	CC[C]1CCC1C=O + hydrogen atom, [H]	414
C-H	C[CH]C1CCC1C=O + hydrogen atom, [H]	411
C-H	CCC1CC[C]1C=O + hydrogen atom, [H]	379
C-C	ethyl radical, [CH2]C + O=CC1[CH]CC1	377
C-C	methyl radical, [CH3] + [CH2]C1CCC1C=O	374
C-H	CCC1CCC1[C]=O + hydrogen atom, [H]	371
C-C	CCC1[CH]CC1 + formyl radical, [CH]=O	356

**Nc1ncc(S)cn1**

bond	radicals formed	bond dissociation enthalpy (kJ/mol)
C-N	amino radical, [NH2] + Sc1cn[c]nc1	470
C-H	Nc1n[c]c(S)cn1 + hydrogen atom, [H]	449
N-H	[NH]c1ncc(S)cn1 + hydrogen atom, [H]	427
C-S	Nc1nc[c]cn1 + sulfanyl radical, [SH]	377
S-H	Nc1ncc([S])cn1 + hydrogen atom, [H]	324

**C#CN(C(=O)O)C(F)F**

bond	radicals formed	bond dissociation enthalpy (kJ/mol)
C-H	[C]#CN(C(=O)O)C(F)F + hydrogen atom, [H]	530
C-N	[C]#C + O=C(O)[N]C(F)F	516
C-F	C#CN([CH]F)C(=O)O + fluorine atom, [F]	505
O-H	C#CN(C([O])=O)C(F)F + hydrogen atom, [H]	467
C-O	C#CN([C]=O)C(F)F + hydroxyl radical, [OH]	461
C-H	C#CN([C](F)F)C(=O)O + hydrogen atom, [H]	444
C-N	C#C[N]C(=O)O + F[CH]F	351
C-N	C#C[N]C(F)F + O=[C]O	336